## Acidities (calculated, gas phase, 298.15 K, machine-learned potential, ±0.02 eV)

### CC(C)COCOCS(C)(=O)=O

ion formed	atom	deprotonation enthalpy (eV)
[CH2-]S(=O)(=O)COCOCC(C)C	C	15.754
CC(C)COCO[CH-]S(C)(=O)=O	C	15.850

### COc1ccc2c([N+](=O)[O-])c[nH]c2c1

ion formed	atom	deprotonation enthalpy (eV)
COc1ccc2c([N+](=O)[O-])c[n-]c2c1	N	14.234

### NC(=O)c1cc2ccc(O)cc2o1

ion formed	atom	deprotonation enthalpy (eV)
NC(=O)c1cc2ccc([O-])cc2o1	O	14.614
[NH-]C(=O)c1cc2ccc(O)cc2o1	N	15.322

### CS(=O)(=O)c1cncc(C(F)(F)F)c1

ion formed	atom	deprotonation enthalpy (eV)
[CH2-]S(=O)(=O)c1cncc(C(F)(F)F)c1	C	15.255

### C#CCOCOC(C)=O

ion formed	atom	deprotonation enthalpy (eV)
C#CCOCOC([CH2-])=O	C	15.733
[C-]#CCOCOC(C)=O	C	16.010